# Conformers (calculated, gas phase, atoms numbered as in the SMILES, hydrogens last, from a machine-learned potential, ±0.4 kJ/mol)

## C[S@@](=O)/C(=C/Cl)C1CC1

conformer	shape	relative energy (kJ/mol)
1	C1-S2-C4-C5 -117°; S2-C4-C7-C8 46°	0.0
2	C1-S2-C4-C5 128°; S2-C4-C7-C8 -47°	6.6
3	C1-S2-C4-C5 -108°; S2-C4-C7-C8 -81°	6.8
4	C1-S2-C4-C5 108°; S2-C4-C7-C8 138°	8.3

## C[S@@](=O)/C(=C\Cl)C1CC1

conformer	shape	relative energy (kJ/mol)
1	C1-S2-C4-C5 89°; S2-C4-C7-C8 171°	0.0
2	C1-S2-C4-C5 82°; S2-C4-C7-C8 -160°	2.2
3	C1-S2-C4-C5 -81°; S2-C4-C7-C8 -88°	17.6
4	C1-S2-C4-C5 -80°; S2-C4-C7-C8 149°	20.0